Conformers (computed, isolated molecules, atoms numbered as in the SMILES, hydrogens last, machine-learned potential, ±0.004 eV):

N[C@@H]1C[N@@]1Oc1ccccc1:

conformer: shape | energy above the lowest (eV)
1: H12-N1-C2-C3 29°; C3-N4-O5-C6 159°; N4-O5-C6-C7 -179° | 0.000
2: H12-N1-C2-C3 29°; C3-N4-O5-C6 -97°; N4-O5-C6-C7 -180° | 0.006

C=CC/C=C/[C@@H](C=O)C(=C)C:

1: C1-C2-C3-C4 115°; C2-C3-C4-C5 116°; C4-C5-C6-C7 132°; C5-C6-C7-O8 14°; C5-C6-C9-C10 134° | 0.000
2: C1-C2-C3-C4 -117°; C2-C3-C4-C5 -118°; C4-C5-C6-C7 131°; C5-C6-C7-O8 15°; C5-C6-C9-C10 134° | 0.002
3: C1-C2-C3-C4 -117°; C2-C3-C4-C5 9°; C4-C5-C6-C7 129°; C5-C6-C7-O8 13°; C5-C6-C9-C10 134° | 0.004
4: C1-C2-C3-C4 -12°; C2-C3-C4-C5 117°; C4-C5-C6-C7 133°; C5-C6-C7-O8 16°; C5-C6-C9-C10 134° | 0.011
5: C1-C2-C3-C4 -11°; C2-C3-C4-C5 117°; C4-C5-C6-C7 120°; C5-C6-C7-O8 -133°; C5-C6-C9-C10 -12° | 0.012

C=CC/C=C\[C@@H](C=O)C(=C)C:

1: C1-C2-C3-C4 116°; C2-C3-C4-C5 106°; C4-C5-C6-C7 163°; C5-C6-C7-O8 13°; C5-C6-C9-C10 132° | 0.000
2: C1-C2-C3-C4 -117°; C2-C3-C4-C5 115°; C4-C5-C6-C7 170°; C5-C6-C7-O8 12°; C5-C6-C9-C10 139° | 0.003
3: C1-C2-C3-C4 -117°; C2-C3-C4-C5 -106°; C4-C5-C6-C7 130°; C5-C6-C7-O8 -131°; C5-C6-C9-C10 -10° | 0.036
4: C1-C2-C3-C4 7°; C2-C3-C4-C5 -92°; C4-C5-C6-C7 124°; C5-C6-C7-O8 124°; C5-C6-C9-C10 127° | 0.049
5: C1-C2-C3-C4 -121°; C2-C3-C4-C5 99°; C4-C5-C6-C7 123°; C5-C6-C7-O8 -133°; C5-C6-C9-C10 -11° | 0.055

CC(C)(C)[C@@H](CO)[C@@]1(F)CCCc2c[nH]cc21:

1: C1-C2-C5-C6 -45°; C2-C5-C6-O7 -145°; C5-C6-O7-H30 -60°; C2-C5-C8-F9 -169° | 0.000
2: C1-C2-C5-C6 -33°; C2-C5-C6-O7 -60°; C5-C6-O7-H30 -167°; C2-C5-C8-F9 -178° | 0.144
3: C1-C2-C5-C6 87°; C2-C5-C6-O7 -59°; C5-C6-O7-H30 -76°; C2-C5-C8-F9 -179° | 0.150
4: C1-C2-C5-C6 159°; C2-C5-C6-O7 -84°; C5-C6-O7-H30 -179°; C2-C5-C8-F9 25° | 0.172

CC(C)(C)[C@@H](CO)[C@]1(F)CCCc2c[nH]cc21:

1: C1-C2-C5-C6 -171°; C2-C5-C6-O7 87°; C5-C6-O7-H30 73°; C2-C5-C8-F9 -161° | 0.000
2: C1-C2-C5-C6 73°; C2-C5-C6-O7 -145°; C5-C6-O7-H30 -61°; C2-C5-C8-F9 -165° | 0.004
3: C1-C2-C5-C6 36°; C2-C5-C6-O7 54°; C5-C6-O7-H30 -179°; C2-C5-C8-F9 37° | 0.042
4: C1-C2-C5-C6 179°; C2-C5-C6-O7 -106°; C5-C6-O7-H30 -178°; C2-C5-C8-F9 61° | 0.060
5: C1-C2-C5-C6 57°; C2-C5-C6-O7 -101°; C5-C6-O7-H30 65°; C2-C5-C8-F9 58° | 0.067

Cc1cn[nH]c1[P@@](C)C/N=N/c1ccc2nnsc2c1:

1: N5-C6-P7-C8 -15°; C6-P7-C9-N10 -49°; P7-C9-N10-N11 98°; N10-N11-C12-C13 -21° | 0.000
2: N5-C6-P7-C8 -18°; C6-P7-C9-N10 -50°; P7-C9-N10-N11 98°; N10-N11-C12-C13 -20° | 0.000
3: N5-C6-P7-C8 9°; C6-P7-C9-N10 -35°; P7-C9-N10-N11 117°; N10-N11-C12-C13 -144° | 0.036
4: N5-C6-P7-C8 -95°; C6-P7-C9-N10 -75°; P7-C9-N10-N11 100°; N10-N11-C12-C13 172°; hydrogen bond N5-H···N11 2.05 Å | 0.064
5: N5-C6-P7-C8 -101°; C6-P7-C9-N10 -72°; P7-C9-N10-N11 101°; N10-N11-C12-C13 166°; hydrogen bond N5-H···N11 2.06 Å | 0.065